Computed enthalpies of isomers (gas phase, 298.15 K, ±2 kJ/mol)

**C15H24ClN4OPS**

| isomer | ΔH relative to the lowest isomer listed (kJ/mol) |
| --- | --- |
| COc1nnnc2c1[C@@H](CS[C@@H]1CC[C@H]([P@@](C)CCl)C1)CCN2 | 0 |
| COc1nnnc2c1[C@@H](CS[C@@H]1CC[C@@H]([P@@](C)CCl)C1)CCN2 | 7 |
| COc1nnnc2c1[C@@H](CS[C@@H]1CC[C@@H]([P@](C)CCl)C1)CCN2 | 7 |
| COc1nnnc2c1[C@@H](CS[C@@H]1CC[C@H]([P@](C)CCl)C1)CCN2 | 18 |

**C10H13NO4**

| isomer | ΔH relative to the lowest isomer listed (kJ/mol) |
| --- | --- |
| NC(=O)C[C@@H](O)[C@@H](O)Oc1ccccc1 | 0 |
| CN(C)CC(=O)OC(=O)Cc1ccco1 | 126 |
| OC[C@@H]1CC[C@]2(O)c3ncoc3O[C@@H]2C1 | 183 |
| COCCOCc1ccc([N+](=O)[O-])cc1 | 410 |

**C10H10O2**

| isomer | ΔH relative to the lowest isomer listed (kJ/mol) |
| --- | --- |
| O=C(O)c1ccc2c(c1)CCC2 | 0 |
| O=C1OCC[C@@H]1c1ccccc1 | 64 |
| c1cc([C@@H]2CO2)cc([C@@H]2CO2)c1 | 321 |